## Bond strengths of Cc1cccc(S(=O)(=O)NCC=O)c1 (calculated, gas phase, 298.15 K, machine-learned potential, ±2 kJ/mol)

bond: radicals formed | bond dissociation enthalpy (kJ/mol)
C-H: Cc1cc[c]c(S(=O)(=O)NCC=O)c1 + [H] | 479
C-H: Cc1[c]c(S(=O)(=O)NCC=O)ccc1 + [H] | 478
C-H: Cc1[c]ccc(S(=O)(=O)NCC=O)c1 + [H] | 473
C-H: Cc1c[c]cc(S(=O)(=O)NCC=O)c1 + [H] | 473
N-H: Cc1cccc(S(=O)(=O)[N]CC=O)c1 + [H] | 438
C-C: [CH3] + O=CCNS(=O)(=O)c1c[c]ccc1 | 436
C-H: Cc1cccc(S(=O)(=O)NC[C]=O)c1 + [H] | 378
C-H: [CH2]c1cccc(S(=O)(=O)NCC=O)c1 + [H] | 378
C-S: Cc1c[c]ccc1 + O=CCN[S](=O)=O | 359
C-N: Cc1cccc(S([NH])(=O)=O)c1 + [CH2]C=O | 344
C-H: Cc1cccc(S(=O)(=O)N[CH]C=O)c1 + [H] | 338
C-C: [CH2]NS(=O)(=O)c1cccc(C)c1 + [CH]=O | 329
N-S: Cc1cccc([S](=O)=O)c1 + [NH]CC=O | 310